Calculated conformers (isolated molecules, atoms numbered as in the SMILES, hydrogens last, machine-learned potential, ±0.4 kJ/mol)

COC[C@@H](Nc1cccs1)C(=O)O

| conformer | shape | ΔE (kJ/mol) |
| --- | --- | --- |
| 1 | C1-O2-C3-C4 -180°; O2-C3-C4-N5 55°; C3-C4-N5-C6 -160°; C4-N5-C6-C7 -19°; C3-C4-C11-O12 79° | 0.0 |
| 2 | C1-O2-C3-C4 71°; O2-C3-C4-N5 51°; C3-C4-N5-C6 -156°; C4-N5-C6-C7 -22°; C3-C4-C11-O12 77°; hydrogen bond N5-H···O2 2.25 Å | 1.1 |
| 3 | C1-O2-C3-C4 -174°; O2-C3-C4-N5 60°; C3-C4-N5-C6 46°; C4-N5-C6-C7 78°; C3-C4-C11-O12 27° | 3.4 |
| 4 | C1-O2-C3-C4 179°; O2-C3-C4-N5 56°; C3-C4-N5-C6 -152°; C4-N5-C6-C7 144°; C3-C4-C11-O12 74°; hydrogen bond N5-H···O2 2.22 Å | 5.5 |
| 5 | C1-O2-C3-C4 -79°; O2-C3-C4-N5 -43°; C3-C4-N5-C6 -119°; C4-N5-C6-C7 -41°; C3-C4-C11-O12 53°; hydrogen bond N5-H···O2 2.22 Å | 6.2 |

COCN[C@@H](C(=O)O)C1CCC1

| conformer | shape | ΔE (kJ/mol) |
| --- | --- | --- |
| 1 | C1-O2-C3-N4 -78°; O2-C3-N4-C5 -57°; C3-N4-C5-C6 75°; N4-C5-C6-O7 42°; C5-C6-O8-H20 -178° | 0.0 |
| 2 | C1-O2-C3-N4 -175°; O2-C3-N4-C5 65°; C3-N4-C5-C6 89°; N4-C5-C6-O7 -161°; C5-C6-O8-H20 -5°; hydrogen bond O8-H···N4 1.96 Å | 0.5 |
| 3 | C1-O2-C3-N4 174°; O2-C3-N4-C5 -64°; C3-N4-C5-C6 98°; N4-C5-C6-O7 129°; C5-C6-O8-H20 2°; hydrogen bond O8-H···O2 1.75 Å | 5.7 |
| 4 | C1-O2-C3-N4 69°; O2-C3-N4-C5 78°; C3-N4-C5-C6 76°; N4-C5-C6-O7 18°; C5-C6-O8-H20 -178° | 6.9 |
| 5 | C1-O2-C3-N4 -67°; O2-C3-N4-C5 167°; C3-N4-C5-C6 65°; N4-C5-C6-O7 30°; C5-C6-O8-H20 -177° | 9.3 |